Computed proton affinities of COC(=O)C1CCN(Cc2ccccc2)C(=O)C1 (isolated molecules, 298.15 K, ±0.7 kcal/mol)

{"ion_formed": "COC(=O)C1CCN(Cc2ccccc2)C(=[OH+])C1", "atom": "O", "proton_affinity_kcal_per_mol": 225.7}